# Reaction enthalpies from bond strengths, computed (isolated molecules, 298.15 K, bond dissociation enthalpies in kJ/mol, machine-learned potential, ±1.9 kJ/mol)

OCCCCOO + Br -> OCCBr + CCOO: ΔH 18 kJ/mol
  broken: C-C in OCCCCOO 385, Br-H in Br 365
  formed: C-Br in OCCBr 303, C-H in CCOO 429